Conformers (computed, isolated molecules, atoms numbered as in the SMILES, hydrogens last, from a machine-learned potential, ±0.1 kcal/mol)

CO[C@H]1c2nnc(F)nc2C[C@@](N)(NO)[C@@H]1N

conformer,shape,relative energy (kcal/mol)
1,C1-O2-C3-C4 91°; C11-C12-N13-H24 -175°; C11-C12-N14-O15 49°; C12-N14-O15-H27 128°; C12-C16-N17-H29 -180°,0.00
2,C1-O2-C3-C4 78°; C11-C12-N13-H24 50°; C11-C12-N14-O15 -48°; C12-N14-O15-H27 -126°; C12-C16-N17-H29 49°; hydrogen bond N14-H···O2 2.05 Å,0.10
3,C1-O2-C3-C4 79°; C11-C12-N13-H24 51°; C11-C12-N14-O15 -178°; C12-N14-O15-H27 128°; C12-C16-N17-H29 50°; hydrogen bond N14-H···O2 2.08 Å,0.54
4,C1-O2-C3-C4 89°; C11-C12-N13-H24 -156°; C11-C12-N14-O15 -64°; C12-N14-O15-H27 -45°; C12-C16-N17-H29 82°; hydrogen bond O15-H···N13 2.14 Å,1.97
5,C1-O2-C3-C4 79°; C11-C12-N13-H24 170°; C11-C12-N14-O15 37°; C12-N14-O15-H27 96°; C12-C16-N17-H29 161°; hydrogen bond O15-H···O2 1.89 Å,2.73

CO[C@H]1c2oc(O)nc2O[C@]1(NN)OCc1nnn[nH]1

conformer,shape,relative energy (kcal/mol)
1,C1-O2-C3-C4 71°; O5-C6-O7-H25 -179°; O10-C11-N12-N13 -46°; C11-N12-N13-H27 -174°; O10-C11-O14-C15 175°,0.00
2,C1-O2-C3-C4 71°; O5-C6-O7-H25 -180°; O10-C11-N12-N13 179°; C11-N12-N13-H27 154°; O10-C11-O14-C15 67°,0.74
3,C1-O2-C3-C4 71°; O5-C6-O7-H25 180°; O10-C11-N12-N13 -27°; C11-N12-N13-H27 32°; O10-C11-O14-C15 61°; hydrogen bond N12-H···O2 2.01 Å,1.44
4,C1-O2-C3-C4 68°; O5-C6-O7-H25 -6°; O10-C11-N12-N13 178°; C11-N12-N13-H27 -43°; O10-C11-O14-C15 54°; hydrogen bond N13-H···O2 2.24 Å,1.50
5,C1-O2-C3-C4 73°; O5-C6-O7-H25 179°; O10-C11-N12-N13 57°; C11-N12-N13-H27 -77°; O10-C11-O14-C15 61°; hydrogen bond N13-H···O2 2.21 Å,1.62

CO[C@H]1c2oc(O)nc2O[C@@]1(NN)OCc1nnn[nH]1

conformer,shape,relative energy (kcal/mol)
1,C1-O2-C3-C4 78°; O5-C6-O7-H25 179°; O10-C11-N12-N13 177°; C11-N12-N13-H27 -79°; O10-C11-O14-C15 55°,0.00
2,C1-O2-C3-C4 71°; O5-C6-O7-H25 179°; O10-C11-N12-N13 169°; C11-N12-N13-H27 89°; O10-C11-O14-C15 55°,0.80
3,C1-O2-C3-C4 78°; O5-C6-O7-H25 -2°; O10-C11-N12-N13 177°; C11-N12-N13-H27 -79°; O10-C11-O14-C15 55°,2.12
4,C1-O2-C3-C4 165°; O5-C6-O7-H25 179°; O10-C11-N12-N13 166°; C11-N12-N13-H27 90°; O10-C11-O14-C15 51°,3.06

CO[C@H]1c2occ(N)c2NC[C@H]1S(=O)(=O)CN

conformer,shape,relative energy (kcal/mol)
1,C1-O2-C3-C4 62°; C6-C7-N8-H23 -128°; C11-C12-S13-O14 -54°; C12-S13-C16-N17 95°; S13-C16-N17-H31 54°; hydrogen bond N17-H···O2 2.14 Å,0.00
2,C1-O2-C3-C4 71°; C6-C7-N8-H23 -4°; C11-C12-S13-O14 173°; C12-S13-C16-N17 -172°; S13-C16-N17-H31 -63°,0.01
3,C1-O2-C3-C4 66°; C6-C7-N8-H23 -128°; C11-C12-S13-O14 -168°; C12-S13-C16-N17 -56°; S13-C16-N17-H31 70°,0.48
4,C1-O2-C3-C4 81°; C6-C7-N8-H23 -127°; C11-C12-S13-O14 30°; C12-S13-C16-N17 178°; S13-C16-N17-H31 60°,2.83

CO[C@H]1c2occ(N)c2NC[C@@H]1S(=O)(=O)CN

conformer,shape,relative energy (kcal/mol)
1,C1-O2-C3-C4 67°; C6-C7-N8-H23 0°; C11-C12-S13-O14 175°; C12-S13-C16-N17 83°; S13-C16-N17-H31 58°,0.00
2,C1-O2-C3-C4 67°; C6-C7-N8-H23 -5°; C11-C12-S13-O14 47°; C12-S13-C16-N17 -79°; S13-C16-N17-H31 74°,0.17
3,C1-O2-C3-C4 156°; C6-C7-N8-H23 -121°; C11-C12-S13-O14 174°; C12-S13-C16-N17 85°; S13-C16-N17-H31 58°,0.46
4,C1-O2-C3-C4 66°; C6-C7-N8-H23 122°; C11-C12-S13-O14 43°; C12-S13-C16-N17 -179°; S13-C16-N17-H31 58°,1.97
5,C1-O2-C3-C4 -40°; C6-C7-N8-H23 125°; C11-C12-S13-O14 67°; C12-S13-C16-N17 -63°; S13-C16-N17-H31 -49°,2.20

CO/C=C(/C=C\C(N)=O)N(C=O)[C@]1(F)N[C@H]1C

conformer,shape,relative energy (kcal/mol)
1,C1-O2-C3-C4 -177°; C3-C4-C5-C6 -47°; C5-C6-C7-N8 -61°; C6-C7-N8-H24 16°; C3-C4-N10-C11 -47°; hydrogen bond N8-H···N15 2.09 Å,0.00
2,C1-O2-C3-C4 167°; C3-C4-C5-C6 -53°; C5-C6-C7-N8 -69°; C6-C7-N8-H24 11°; C3-C4-N10-C11 -115°,1.80
3,C1-O2-C3-C4 178°; C3-C4-C5-C6 52°; C5-C6-C7-N8 64°; C6-C7-N8-H24 -176°; C3-C4-N10-C11 -125°; hydrogen bond N8-H···O12 2.04 Å,1.87
4,C1-O2-C3-C4 179°; C3-C4-C5-C6 51°; C5-C6-C7-N8 64°; C6-C7-N8-H24 -175°; C3-C4-N10-C11 -120°; hydrogen bond N8-H···O12 2.03 Å,1.99
5,C1-O2-C3-C4 -169°; C3-C4-C5-C6 -51°; C5-C6-C7-N8 162°; C6-C7-N8-H24 174°; C3-C4-N10-C11 -49°; hydrogen bond N15-H···O9 2.21 Å,3.05